Tautomeric equilibria (computed, isolated molecules, 298.15 K, from a machine-learned potential, ±0.5 kcal/mol):

| tautomer A | tautomer B | ΔH (A to B) (kcal/mol) | ΔG (A to B) (kcal/mol) | B at equilibrium (%) |
| --- | --- | --- | --- | --- |
| COCCCCCC(C)=O | COCCCCC=C(C)O | 6.3 | 8.0 | <1 |
| COCCCCCC(C)=O | C=C(O)CCCCCOC | 11.6 | 12.2 | <1 |